## Electron affinities of radicals (calculated, isolated molecules, 298.15 K, from a machine-learned potential, ±2 kJ/mol)

radical,anion,electron affinity (kJ/mol)
CN(CCO)C(=O)[CH]O,CN(CCO)C(=O)[CH-]O,151
CN(CCc1ccccc1)C(=O)[CH]C(C)(C)C,CN(CCc1ccccc1)C(=O)[CH-]C(C)(C)C,165
CN(CCO)C(=O)[CH]S,CN(CCO)C(=O)[CH-]S,173
CN(CCc1ccccc1)C(=O)[CH]C(N)=O,CN(CCc1ccccc1)C(=O)[CH-]C(N)=O,243
CN(CCc1ccccc1)C(=O)[CH]C(F)(F)F,CN(CCc1ccccc1)C(=O)[CH-]C(F)(F)F,248
CN(CC[O])C(=O)CS,CN(CC[O-])C(=O)CS,249
CN(CCO)C(=O)C[S],CN(CCO)C(=O)C[S-],277
CN(CCc1ccccc1)C(=O)[CH]C(=O)O,CN(CCc1ccccc1)C(=O)[CH-]C(=O)O,277
CN(CC[O])C(=O)CO,CN(CC[O-])C(=O)CO,282
CN(CCO)C(=O)C[O],CN(CCO)C(=O)C[O-],298
CN(CCc1ccccc1)C(=O)CC([NH])=O,CN(CCc1ccccc1)C(=O)CC([NH-])=O,314
CN(CCc1ccccc1)C(=O)CC([O])=O,CN(CCc1ccccc1)C(=O)CC(=O)[O-],371